Computed bonds broken and formed (isolated molecules, 298.15 K, bond dissociation enthalpies in kJ/mol, ±2 kJ/mol)

COC(=O)CC(C)CS + [H][H] -> CC(CS)CC(=O)O + C; broken O-C in COC(=O)CC(C)CS 366.9, H-H in [H][H] 435.4; formed O-H in CC(CS)CC(=O)O 459.1, C-H in C 438.0; ΔH 802.3 - 897.1 = -94.8 kJ/mol